Bond lengths and angles, calculated (gas phase, atoms numbered as in the SMILES, hydrogens last)

**CP(C)[C@@H](c1ccccc1)C1CCC1**

bond: length (Å)
C1-P2: 1.839
P2-C3: 1.837
P2-C4: 1.864
C4-C5: 1.507
C5:C6: 1.394
C6:C7: 1.391
C7:C8: 1.390
C8:C9: 1.391
C9:C10: 1.390
C4-C11: 1.523
C11-C12: 1.547
C12-C13: 1.544
C13-C14: 1.543
C10:C5: 1.398
C14-C11: 1.549

angle: value (degrees)
C1-P2-C3: 98.3
C1-P2-C4: 100.5
C3-P2-C4: 99.0
P2-C4-C5: 109.1
P2-C4-C11: 112.1
C5-C4-C11: 110.9
C4-C5-C6: 120.7
C4-C5-C10: 120.8
C6-C5-C10: 118.4
C5-C6-C7: 121.0
C6-C7-C8: 120.1
C7-C8-C9: 119.5
C8-C9-C10: 120.3
C9-C10-C5: 120.7

**CP(C)[C@@H](c1ccccc1)[C@H]1CO1**

bond: length (Å)
C1-P2: 1.835
P2-C3: 1.838
P2-C4: 1.867
C4-C5: 1.507
C5:C6: 1.394
C6:C7: 1.391
C7:C8: 1.390
C8:C9: 1.391
C9:C10: 1.390
C4-C11: 1.506
C11-C12: 1.462
C12-O13: 1.430
C10:C5: 1.397
O13-C11: 1.429

angle: value (degrees)
C1-P2-C3: 99.0
C1-P2-C4: 98.4
C3-P2-C4: 99.5
P2-C4-C5: 109.8
P2-C4-C11: 109.9
C5-C4-C11: 111.6
C4-C5-C6: 120.4
C4-C5-C10: 120.9
C6-C5-C10: 118.7
C5-C6-C7: 120.8
C6-C7-C8: 120.1
C7-C8-C9: 119.6
C8-C9-C10: 120.2
C9-C10-C5: 120.6

**CP(C)[C@@H](c1ccccc1)[N+](=O)[O-]**

bond: length (Å)
C1-P2: 1.834
P2-C3: 1.829
P2-C4: 1.874
C4-C5: 1.506
C5:C6: 1.396
C6:C7: 1.391
C7:C8: 1.390
C8:C9: 1.390
C9:C10: 1.389
C4-N11: 1.498
N11=O12: 1.222
N11-O13: 1.224
C10:C5: 1.396

angle: value (degrees)
C1-P2-C3: 100.0
C1-P2-C4: 99.6
C3-P2-C4: 103.0
P2-C4-C5: 112.4
P2-C4-N11: 111.6
C5-C4-N11: 114.3
C4-C5-C6: 124.0
C4-C5-C10: 116.9
C6-C5-C10: 119.1
C5-C6-C7: 120.0
C6-C7-C8: 120.6
C7-C8-C9: 119.6
C8-C9-C10: 120.0
C9-C10-C5: 120.8

**CS(=O)(=O)[C@@H](CF)c1ccccc1**

bond: length (Å)
C1-S2: 1.763
S2=O3: 1.434
S2=O4: 1.435
S2-C5: 1.811
C5-C6: 1.515
C6-F7: 1.391
C5-C8: 1.508
C8:C9: 1.397
C9:C10: 1.389
C10:C11: 1.391
C11:C12: 1.389
C12:C13: 1.391
C13:C8: 1.396

angle: value (degrees)
C1-S2-O3: 107.9
C1-S2-O4: 108.8
C1-S2-C5: 105.7
O3-S2-O4: 119.8
O3-S2-C5: 106.8
O4-S2-C5: 106.9
S2-C5-C6: 111.1
S2-C5-C8: 112.3
C6-C5-C8: 117.0
C5-C6-F7: 111.5
C5-C8-C9: 118.8
C5-C8-C13: 122.1
C9-C8-C13: 119.1
C8-C9-C10: 120.5

**CS(=O)(=O)[C@@H](N)c1ccccc1**

bond: length (Å)
C1-S2: 1.763
S2=O3: 1.437
S2=O4: 1.434
S2-C5: 1.810
C5-N6: 1.448
C5-C7: 1.505
C7:C8: 1.395
C8:C9: 1.389
C9:C10: 1.392
C10:C11: 1.390
C11:C12: 1.392
C12:C7: 1.394

angle: value (degrees)
C1-S2-O3: 108.3
C1-S2-O4: 109.1
C1-S2-C5: 104.6
O3-S2-O4: 119.8
O3-S2-C5: 106.2
O4-S2-C5: 107.8
S2-C5-N6: 106.8
S2-C5-C7: 111.4
N6-C5-C7: 113.0
C5-C7-C8: 119.4
C5-C7-C12: 121.1
C8-C7-C12: 119.5
C7-C8-C9: 120.3
C8-C9-C10: 120.1

**CS(=O)(=O)[C@@H](c1ccccc1)C1CC1**

bond: length (Å)
C1-S2: 1.767
S2=O3: 1.436
S2=O4: 1.435
S2-C5: 1.806
C5-C6: 1.505
C6:C7: 1.394
C7:C8: 1.391
C8:C9: 1.390
C9:C10: 1.392
C10:C11: 1.389
C5-C12: 1.508
C12-C13: 1.503
C13-C14: 1.503
C11:C6: 1.397
C14-C12: 1.500

angle: value (degrees)
C1-S2-O3: 108.0
C1-S2-O4: 107.7
C1-S2-C5: 104.4
O3-S2-O4: 119.8
O3-S2-C5: 108.2
O4-S2-C5: 107.7
S2-C5-C6: 112.0
S2-C5-C12: 107.4
C6-C5-C12: 113.8
C5-C6-C7: 119.6
C5-C6-C11: 121.2
C7-C6-C11: 119.1
C6-C7-C8: 120.7
C7-C8-C9: 119.9